# Proton affinities, computed (gas phase, 298.15 K, from a machine-learned potential, ±0.5 kcal/mol)

## C=C(COC=CN(C)C)S(C)=O

ion formed: atom | proton affinity (kcal/mol)
C=C(COC=C[NH+](C)C)S(C)=O: N | 232.0
C=C(COC=CN(C)C)S(C)=[OH+]: O | 223.3

## C=C(COC=CN)[N+](=O)[O-]

C=C(COC=C[NH3+])[N+](=O)[O-]: N | 216.8
C=C(C[OH+]C=CN)[N+](=O)[O-]: O | 195.1